# Electron affinities of radicals, calculated (gas phase, 298.15 K, ±0.02 eV)

radical         anion            electron affinity (eV)
[O]Cc1cc(O)on1  [O-]Cc1cc(O)on1  2.300
[O]c1cc(CO)no1  [O-]c1cc(CO)no1  2.937